**Computed tautomers (gas phase, 298.15 K, from a machine-learned potential, ±1.9 kJ/mol)**

tautomer A: tautomer B; ΔH (A to B) (kJ/mol); ΔG (A to B) (kJ/mol); B at equilibrium (%)
NCOC1=CC=CC(=O)C1: NCOc1cccc(O)c1; -60; -57; >99
NCOC1=CC=CC(=S)C1: NCOc1cccc(S)c1; -87; -88; >99
NCc1cccc(OC=C(O)O)c1: NCc1cccc(OCC(=O)O)c1; -97; -95; >99